## Calculated bond dissociation enthalpies (gas phase, 298.15 K, some bonds left out, from a machine-learned potential, ±2 kJ/mol)

### CCCOC(=O)C(O)c1ccccc1

bond  radicals formed                   bond dissociation enthalpy (kJ/mol)
C-C   [CH3] + [CH2]COC(=O)C(O)c1ccccc1  383
C-C   [CH2]C + [CH2]OC(=O)C(O)c1ccccc1  380
C-O   CCC[O] + O=[C]C(O)c1ccccc1        431
C-C   CCCO[C]=O + O[CH]c1ccccc1         329
C-O   CCCOC(=O)[CH]c1ccccc1 + [OH]      337
C-C   CCCOC(=O)[CH]O + [c]1ccccc1       370
C-H   [CH2]CCOC(=O)C(O)c1ccccc1 + [H]   425
C-H   C[CH]COC(=O)C(O)c1ccccc1 + [H]    417
C-H   CC[CH]OC(=O)C(O)c1ccccc1 + [H]    413
C-H   CCCOC(=O)[C](O)c1ccccc1 + [H]     321
O-H   CCCOC(=O)C([O])c1ccccc1 + [H]     464
C-H   CCCOC(=O)C(O)c1[c]cccc1 + [H]     472
C-H   CCCOC(=O)C(O)c1c[c]ccc1 + [H]     471
C-H   CCCOC(=O)C(O)c1cc[c]cc1 + [H]     472

### CCC1CCCC(O)C1

bond  radicals formed           bond dissociation enthalpy (kJ/mol)
C-C   [CH3] + [CH2]C1CCCC(O)C1  375
C-C   [CH2]C + OC1C[CH]CCC1     367
C-O   CCC1C[CH]CCC1 + [OH]      401
C-H   [CH2]CC1CCCC(O)C1 + [H]   422
C-H   C[CH]C1CCCC(O)C1 + [H]    413
C-H   CC[C]1CCCC(O)C1 + [H]     407
C-H   CCC1[CH]CCC(O)C1 + [H]    416
C-H   CCC1C[CH]CC(O)C1 + [H]    414
C-H   CCC1CC[CH]C(O)C1 + [H]    419
C-H   CCC1CCC[C](O)C1 + [H]     393
O-H   CCC1CCCC([O])C1 + [H]     442
C-H   CCC1[CH]C(O)CCC1 + [H]    418

### C=CCOCC=C[N+](=O)[O-]

bond  radicals formed                  bond dissociation enthalpy (kJ/mol)
C-C   [CH]=C + [CH2]OCC=C[N+](=O)[O-]  409
C-O   [CH2]C=C + [O]CC=C[N+](=O)[O-]   302
C-O   C=CC[O] + [CH2]C=C[N+](=O)[O-]   294
C-C   [CH2]OCC=C + [CH]=C[N+](=O)[O-]  425
C-H   [CH]=CCOCC=C[N+](=O)[O-] + [H]   466
C-H   C=[C]COCC=C[N+](=O)[O-] + [H]    458
C-H   C=C[CH]OCC=C[N+](=O)[O-] + [H]   342
C-H   C=CCO[CH]C=C[N+](=O)[O-] + [H]   324
C-H   C=CCOC[C]=C[N+](=O)[O-] + [H]    471
C-H   C=CCOCC=[C][N+](=O)[O-] + [H]    494
C-N   [CH]=CCOCC=C + O=[N+][O-]        305